Electron affinities of radicals (computed, isolated molecules, 298.15 K, ±3 kJ/mol)

| radical | anion | electron affinity (kJ/mol) |
| --- | --- | --- |
| O=C(Oc1ccccc1)C1CC2CCC[N]C2C1 | O=C(Oc1ccccc1)C1CC2CCC[N-]C2C1 | 105 |
| O=C(Oc1ccccc1)[C]1CCC2CCCCC2C1 | O=C(Oc1ccccc1)[C-]1CCC2CCCCC2C1 | 175 |
| O=C(Oc1ccccc1)[C]1CC2CCCNC2C1 | O=C(Oc1ccccc1)[C-]1CC2CCCNC2C1 | 186 |